# Enthalpies of homolysis (computed, isolated molecules, 298.15 K, some bonds left out, ±2 kJ/mol)

## Oc1ccnc(Cl)c1

| bond | radicals formed | enthalpy of homolysis (kJ/mol) |
| --- | --- | --- |
| C-O | hydroxyl radical, [OH] + Clc1c[c]ccn1 | 472.5 |
| C-Cl | Oc1c[c]ncc1 + chlorine atom, [Cl] | 388.3 |
| O-H | [O]c1ccnc(Cl)c1 + hydrogen atom, [H] | 400.0 |
| C-H | Oc1[c]cnc(Cl)c1 + hydrogen atom, [H] | 481.2 |
| C-H | Oc1c[c]nc(Cl)c1 + hydrogen atom, [H] | 453.8 |
| C-H | Oc1[c]c(Cl)ncc1 + hydrogen atom, [H] | 481.6 |

## COC(=O)c1cccc(NCBr)c1

| bond | radicals formed | enthalpy of homolysis (kJ/mol) |
| --- | --- | --- |
| C-O | methyl radical, [CH3] + [O]C(=O)c1cccc(NCBr)c1 | 367.4 |
| C-O | methoxy radical, C[O] + O=[C]c1cccc(NCBr)c1 | 421.8 |
| C-C | CO[C]=O + BrCNc1c[c]ccc1 | 451.6 |
| C-N | COC(=O)c1c[c]ccc1 + [NH]CBr | 435.1 |
| C-N | COC(=O)c1cccc([NH])c1 + [CH2]Br | 322.8 |
| C-Br | [CH2]Nc1cccc(C(=O)OC)c1 + bromine atom, [Br] | 272.5 |
| C-H | COC(=O)c1[c]ccc(NCBr)c1 + hydrogen atom, [H] | 480.0 |
| C-H | COC(=O)c1c[c]cc(NCBr)c1 + hydrogen atom, [H] | 472.7 |
| C-H | COC(=O)c1cc[c]c(NCBr)c1 + hydrogen atom, [H] | 472.8 |
| N-H | COC(=O)c1cccc([N]CBr)c1 + hydrogen atom, [H] | 387.0 |
| C-H | COC(=O)c1cccc(N[CH]Br)c1 + hydrogen atom, [H] | 402.7 |
| C-H | COC(=O)c1[c]c(NCBr)ccc1 + hydrogen atom, [H] | 476.9 |

## OC(S)c1ccc(Cl)cc1

| bond | radicals formed | enthalpy of homolysis (kJ/mol) |
| --- | --- | --- |
| C-O | hydroxyl radical, [OH] + S[CH]c1ccc(Cl)cc1 | 334.4 |
| C-S | O[CH]c1ccc(Cl)cc1 + sulfanyl radical, [SH] | 251.1 |
| C-C | O[CH]S + Clc1cc[c]cc1 | 405.3 |
| C-Cl | OC(S)c1cc[c]cc1 + chlorine atom, [Cl] | 406.5 |
| O-H | [O]C(S)c1ccc(Cl)cc1 + hydrogen atom, [H] | 432.8 |
| C-H | O[C](S)c1ccc(Cl)cc1 + hydrogen atom, [H] | 342.0 |
| S-H | OC([S])c1ccc(Cl)cc1 + hydrogen atom, [H] | 367.8 |
| C-H | OC(S)c1[c]cc(Cl)cc1 + hydrogen atom, [H] | 473.7 |
| C-H | OC(S)c1c[c]c(Cl)cc1 + hydrogen atom, [H] | 478.7 |

## CSC1CCC(S(C)(=O)=O)C1

| bond | radicals formed | enthalpy of homolysis (kJ/mol) |
| --- | --- | --- |
| C-S | methyl radical, [CH3] + CS(=O)(=O)C1CCC([S])C1 | 311.4 |
| C-S | C[S] + CS(=O)(=O)C1C[CH]CC1 | 300.5 |
| C-S | CSC1C[CH]CC1 + C[S](=O)=O | 297.0 |
| C-S | CSC1CCC([S](=O)=O)C1 + methyl radical, [CH3] | 296.1 |
| C-H | [CH2]SC1CCC(S(C)(=O)=O)C1 + hydrogen atom, [H] | 395.1 |
| C-H | CS[C]1CCC(S(C)(=O)=O)C1 + hydrogen atom, [H] | 385.6 |
| C-H | CSC1[CH]CC(S(C)(=O)=O)C1 + hydrogen atom, [H] | 404.8 |
| C-H | CSC1C[CH]C(S(C)(=O)=O)C1 + hydrogen atom, [H] | 404.1 |
| C-H | CSC1CC[C](S(C)(=O)=O)C1 + hydrogen atom, [H] | 403.3 |
| C-H | [CH2]S(=O)(=O)C1CCC(SC)C1 + hydrogen atom, [H] | 436.9 |
| C-H | CSC1[CH]C(S(C)(=O)=O)CC1 + hydrogen atom, [H] | 401.3 |

## CN(C)COCN

| bond | radicals formed | enthalpy of homolysis (kJ/mol) |
| --- | --- | --- |
| C-N | methyl radical, [CH3] + C[N]COCN | 333.6 |
| C-N | C[N]C + [CH2]OCN | 334.9 |
| C-O | [CH2]N(C)C + NC[O] | 339.0 |
| C-O | CN(C)C[O] + [CH2]N | 348.5 |
| C-N | [CH2]OCN(C)C + amino radical, [NH2] | 366.9 |
| C-H | [CH2]N(C)COCN + hydrogen atom, [H] | 392.6 |
| C-H | CN(C)[CH]OCN + hydrogen atom, [H] | 393.6 |
| C-H | CN(C)CO[CH]N + hydrogen atom, [H] | 400.8 |
| N-H | CN(C)COC[NH] + hydrogen atom, [H] | 429.2 |

## C#Cc1nc2c(N)nnc(COC)c2n1C(N)=O

| bond | radicals formed | enthalpy of homolysis (kJ/mol) |
| --- | --- | --- |
| C-C | [C]#C + COCc1nnc(N)c2n[c]n(C(N)=O)c12 | 585.7 |
| C-N | C#Cc1nc2[c]nnc(COC)c2n1C(N)=O + amino radical, [NH2] | 459.8 |
| C-C | C#Cc1nc2c(N)nn[c]c2n1C(N)=O + [CH2]OC | 405.5 |
| C-O | C#Cc1nc2c(N)nnc([CH2])c2n1C(N)=O + methoxy radical, C[O] | 326.6 |
| C-O | C#Cc1nc2c(N)nnc(C[O])c2n1C(N)=O + methyl radical, [CH3] | 357.2 |
| C-N | C#CC1=Nc2c(N)nnc(COC)c2[N]1 + N[C]=O | 352.3 |
| C-N | C#Cc1nc2c(N)nnc(COC)c2n1[C]=O + amino radical, [NH2] | 429.7 |
| C-H | [C]#Cc1nc2c(N)nnc(COC)c2n1C(N)=O + hydrogen atom, [H] | 542.5 |
| N-H | C#Cc1nc2c([NH])nnc(COC)c2n1C(N)=O + hydrogen atom, [H] | 417.5 |
| C-H | C#Cc1nc2c(N)nnc([CH]OC)c2n1C(N)=O + hydrogen atom, [H] | 374.3 |
| C-H | C#Cc1nc2c(N)nnc(CO[CH2])c2n1C(N)=O + hydrogen atom, [H] | 408.8 |
| N-H | C#Cc1nc2c(N)nnc(COC)c2n1C([NH])=O + hydrogen atom, [H] | 475.9 |